Calculated positions (Å) and forces (eV/Å, ±0.009), a distorted molecule. Atoms in the order of the SMILES, hydrogens last

# COCCC(=C=O)C(N)=O

Energy above the relaxed shape: 8.411 eV

{"atoms": ["C", "O", "C", "C", "C", "C", "O", "C", "N", "O", "H", "H", "H", "H", "H", "H", "H", "H", "H"],
 "positions": [[-1.844, -1.77, 0.308], [-0.844, -0.672, 0.664], [0.334, -1.225, 0.607], [1.302, 0.009, 0.516], [1.144, 1.105, -0.556], [2.165, 1.117, -1.661], [2.923, 1.001, -2.525], [0.237, 1.998, -0.995], [-0.981, 2.011, 0.311], [0.219, 2.749, -1.734], [-1.694, -2.403, -0.426], [-1.725, -2.671, 1.081], [-2.885, -1.387, 0.566], [0.602, -1.842, -0.496], [0.52, -1.88, 1.17], [1.137, 0.516, 1.289], [2.147, -0.469, 0.673], [-1.005, 1.089, 0.5], [-1.632, 2.646, 0.014]],
 "forces": [[-1.462, 2.185, 8.146], [-6.015, -2.754, -1.251], [2.205, 8.529, -13.017], [-3.271, -2.159, -5.026], [7.147, -4.513, -3.425], [-1.845, -1.357, 2.278], [-0.623, 0.511, 0.963], [-5.353, -9.715, 16.837], [5.984, 2.443, -2.56], [-0.339, 13.465, -14.331], [0.977, -1.407, -5.234], [-0.019, 2.055, -0.345], [1.517, -0.36, -1.112], [-1.053, 1.437, 2.202], [2.901, -8.88, 9.118], [-1.341, 3.97, 6.897], [4.999, -1.168, -0.266], [-1.92, -3.112, 0.799], [-2.491, 0.828, -0.67]]}